# Geometry, computed (isolated molecules, Å, at the energy minimum)

## COCOc1cccc(-c2ccccc2)c1, C14H14O2

Rotational constants (GHz): 0.872, 0.316, 0.245

30
C14H14O2
C 1.5386 -3.3468 -2.1392
O 1.6872 -1.9391 -2.0511
C 2.6762 -1.5623 -1.1517
O 2.3926 -1.9163 0.1816
C 1.4562 -1.1716 0.8494
C 1.4138 -1.3582 2.2295
C 0.5104 -0.6297 2.9867
C -0.3469 0.2844 2.3821
C -0.3116 0.4662 1.0004
C -1.2275 1.4225 0.3396
C -1.8076 1.1217 -0.8957
C -2.6686 2.0206 -1.5136
C -2.9635 3.2373 -0.9080
C -2.3900 3.5481 0.3203
C -1.5306 2.6482 0.9385
C 0.5931 -0.2747 0.2309
H 0.8016 -3.5359 -2.9127
H 2.4861 -3.8165 -2.4162
H 1.1949 -3.7655 -1.1938
H 3.6173 -2.0705 -1.3705
H 2.7843 -0.4821 -1.2432
H 2.0952 -2.0634 2.6825
H 0.4727 -0.7760 4.0570
H -1.0627 0.8329 2.9779
H -1.5983 0.1699 -1.3649
H -3.1147 1.7664 -2.4648
H -3.6327 3.9364 -1.3887
H -2.6047 4.4954 0.7948
H -1.0717 2.9054 1.8834
H 0.6107 -0.1467 -0.8406

## N[C@H](Cc1ccco1)c1ccco1, C10H11NO2

Rotational constants (GHz): 1.256, 0.667, 0.557

24
C10H11NO2
N 2.0284 0.0308 1.4511
C 1.7516 0.1261 0.0266
C 1.0636 1.4665 -0.2843
C -0.3430 1.5283 0.1853
C -1.5333 1.4627 -0.4618
C -2.5513 1.5126 0.5450
C -1.9015 1.6015 1.7283
O -0.5525 1.6119 1.5346
C 0.9363 -1.0108 -0.5050
C 0.2991 -2.0583 0.0757
C -0.3608 -2.7666 -0.9830
C -0.0720 -2.0941 -2.1204
O 0.7197 -1.0181 -1.8516
H 2.4388 -0.8671 1.6709
H 1.1702 0.1159 1.9813
H 2.7112 0.1324 -0.4961
H 1.6559 2.2608 0.1704
H 1.0559 1.6149 -1.3626
H -1.6645 1.3790 -1.5263
H -3.6169 1.4872 0.4045
H -2.2292 1.6723 2.7486
H 0.2897 -2.2945 1.1246
H -0.9648 -3.6526 -0.9033
H -0.3307 -2.2408 -3.1523

## CC(=O)c1nc(C(=O)O)cc(C(C)(C)C)n1, C11H14N2O3

Rotational constants (GHz): 0.572, 0.463, 0.271

30
C11H14N2O3
C -3.4334 -0.1600 -1.3143
C -2.9709 1.0444 -0.5470
O -3.6752 2.0002 -0.3262
C -1.5417 1.0286 -0.0378
N -1.1368 2.0979 0.6497
C 0.1174 2.0615 1.0844
C 0.5791 3.2681 1.8627
O 1.6883 3.3593 2.3111
O -0.3531 4.2067 1.9999
C 0.9713 0.9941 0.8523
C 0.4591 -0.0764 0.1258
C 1.2527 -1.3211 -0.2169
C 2.6741 -1.2534 0.3310
C 0.5308 -2.5323 0.3819
C 1.2981 -1.4583 -1.7420
N -0.8101 -0.0436 -0.3157
H -4.4673 -0.0115 -1.6073
H -2.8049 -0.3096 -2.1909
H -3.3331 -1.0554 -0.7028
H -1.1516 3.8817 1.5458
H 1.9788 1.0275 1.2333
H 3.2052 -2.1659 0.0625
H 2.6839 -1.1705 1.4181
H 3.2275 -0.4115 -0.0859
H -0.4808 -2.6096 -0.0113
H 1.0752 -3.4424 0.1297
H 0.4764 -2.4574 1.4685
H 1.8460 -2.3614 -2.0106
H 0.2922 -1.5247 -2.1515
H 1.8027 -0.6051 -2.1968

## Cc1cccnc1[C@](O)(c1cccc2cnccc12)[N+](=O)[O-], C16H13N3O3

Rotational constants (GHz): 0.433, 0.280, 0.218

35
C16H13N3O3
C 1.0537 -1.7285 0.7657
C 1.1316 -0.4547 1.5586
C 1.2709 -0.5279 2.9444
C 1.3483 0.6183 3.7206
C 1.2820 1.8453 3.0819
N 1.1406 1.9447 1.7622
C 1.0666 0.8381 1.0213
C 0.9230 1.1984 -0.4682
O 0.4264 2.4597 -0.6169
C 0.1098 0.2524 -1.3257
C 0.6237 -0.3492 -2.4472
C -0.1522 -1.2264 -3.2364
C -1.4464 -1.4991 -2.8901
C -2.0152 -0.8779 -1.7542
C -3.3580 -1.1325 -1.3748
N -3.9540 -0.5930 -0.3397
C -3.2187 0.2789 0.4002
C -1.9159 0.6107 0.1358
C -1.2533 0.0190 -0.9686
N 2.4025 1.1883 -1.0100
O 3.0679 0.1943 -0.7523
O 2.7761 2.1431 -1.6522
H 0.0412 -1.9047 0.4024
H 1.3328 -2.5663 1.4021
H 1.7221 -1.7045 -0.0897
H 1.3230 -1.5022 3.4117
H 1.4589 0.5625 4.7932
H 1.3397 2.7748 3.6313
H 0.6785 2.9340 0.1969
H 1.6483 -0.1750 -2.7422
H 0.2928 -1.6821 -4.1089
H -2.0496 -2.1799 -3.4760
H -3.9447 -1.8199 -1.9754
H -3.7336 0.7248 1.2401
H -1.4189 1.3363 0.7601